# Computed bonds broken and formed (gas phase, 298.15 K, bond dissociation enthalpies in kJ/mol, machine-learned potential, ±2 kJ/mol)

CCOc1ncncn1 + ClCl -> CCOc1ncnc(Cl)n1 + Cl: ΔH -126 kJ/mol
  broken: C-H in CCOc1ncncn1 452, Cl-Cl in ClCl 242
  formed: C-Cl in CCOc1ncnc(Cl)n1 389, H-Cl in Cl 431